Proton affinities, calculated (isolated molecules, 298.15 K, machine-learned potential, ±2 kJ/mol)

CP(C)C1COc2cc3ccccc3cc21:

ion formed                    atom  proton affinity (kJ/mol)
C[PH+](C)C1COc2cc3ccccc3cc21  P     960
CP(C)C1C[OH+]c2cc3ccccc3cc21  O     816

CP(C)C1CSCCC2NCCCC21:

ion formed                 atom  proton affinity (kJ/mol)
C[PH+](C)C1CSCCC2NCCCC21   P     993
CP(C)C1CSCCC2[NH2+]CCCC21  N     969
CP(C)C1C[SH+]CCC2NCCCC21   S     876

CP(C)C1NC1OC(F)(F)F:

ion formed                atom  proton affinity (kJ/mol)
C[PH+](C)C1NC1OC(F)(F)F   P     934
CP(C)C1[NH2+]C1OC(F)(F)F  N     893